**Heats of reaction (computed, isolated molecules, 298.15 K, ±0.03 eV)**

reaction: reaction enthalpy (eV)
- Nc1cnsn1 + nitric acid (O[N+](=O)[O-]) = Nc1nsnc1[N+](=O)[O-] + water (O): -1.164
- Nc1cnsn1 + chlorine (ClCl) = Nc1nsnc1Cl + hydrogen chloride (Cl): -1.262
- Nc1coc(CCO)n1 + methane (C) = CCc1nc(N)co1 + methanol (CO): 0.363
- Nc1coc(CCO)n1 = C=Cc1nc(N)co1 + water (O): 0.403
- Nc1coc(CCO)n1 + methane (C) = ethanol (CCO) + Cc1nc(N)co1: 0.211
- Nc1coc(CCO)n1 = Nc1coc(CC=O)n1 + hydrogen ([H][H]): 0.936
- Nc1coc(CCO)n1 + chlorine (ClCl) = Nc1coc(C(Cl)CO)n1 + hydrogen chloride (Cl): -1.168
- Nc1coc(CCO)n1 + chlorine (ClCl) = Nc1coc(CC(O)Cl)n1 + hydrogen chloride (Cl): -1.476
- Nc1coc(CCO)n1 + chlorine (ClCl) = Nc1nc(CCO)oc1Cl + hydrogen chloride (Cl): -1.122
- Nc1coc(CCO)n1 + nitric acid (O[N+](=O)[O-]) = Nc1nc(CCO)oc1[N+](=O)[O-] + water (O): -1.319
- Nc1conn1 + nitric acid (O[N+](=O)[O-]) = Nc1nnoc1[N+](=O)[O-] + water (O): -1.028
- Nc1conn1 + chlorine (ClCl) = Nc1nnoc1Cl + hydrogen chloride (Cl): -1.078
- Nc1csnn1 + nitric acid (O[N+](=O)[O-]) = Nc1nnsc1[N+](=O)[O-] + water (O): -1.130
- Nc1csnn1 + chlorine (ClCl) = Nc1nnsc1Cl + hydrogen chloride (Cl): -1.051
- Nc1ncc(F)s1 + nitric acid (O[N+](=O)[O-]) = Nc1nc([N+](=O)[O-])c(F)s1 + water (O): -1.012
- Nc1ncc(F)s1 + chlorine (ClCl) = Nc1nc(Cl)c(F)s1 + hydrogen chloride (Cl): -1.146
- Nc1nccc(NO)n1 + nitric acid (O[N+](=O)[O-]) = Nc1ncc([N+](=O)[O-])c(NO)n1 + water (O): -1.349
- Nc1nccc(NO)n1 + chlorine (ClCl) = Nc1nc(Cl)cc(NO)n1 + hydrogen chloride (Cl): -1.359
- Nc1nccc(NO)n1 + chlorine (ClCl) = Nc1ncc(Cl)c(NO)n1 + hydrogen chloride (Cl): -1.170
- Nc1nccc(NO)n1 + nitric acid (O[N+](=O)[O-]) = Nc1nc(NO)cc([N+](=O)[O-])n1 + water (O): -1.221
- Nc1ncccc1NO + chlorine (ClCl) = Nc1ncc(Cl)cc1NO + hydrogen chloride (Cl): -1.231
- Nc1ncccc1NO + nitric acid (O[N+](=O)[O-]) = Nc1nccc([N+](=O)[O-])c1NO + water (O): -1.108
- Nc1ncccc1NO + chlorine (ClCl) = Nc1nc(Cl)ccc1NO + hydrogen chloride (Cl): -1.324
- Nc1ncccc1NO + nitric acid (O[N+](=O)[O-]) = Nc1nc([N+](=O)[O-])ccc1NO + water (O): -1.312